Computed conformers of CC(C)[C@H]1CCN[C@H]2CN[C@H]2C1 (isolated molecules, atoms numbered as in the SMILES, hydrogens last, ±0.4 kJ/mol)

conformer,shape,ΔE (kJ/mol)
1,C1-C2-C4-C5 66°,0.0
2,C1-C2-C4-C5 -70°,1.9
3,C1-C2-C4-C5 -61°,2.5
4,C1-C2-C4-C5 166°,3.7
5,C1-C2-C4-C5 43°,6.0